# Conformers (calculated, isolated molecules, atoms numbered as in the SMILES, hydrogens last, ±0.4 kJ/mol)

## CO[C@H]1CC[C@@H]([Si](C)(C)C)C1

conformer	shape	relative energy (kJ/mol)
1	C1-O2-C3-C4 169°; C5-C6-Si7-C8 -174°	0.0
2	C1-O2-C3-C4 169°; C5-C6-Si7-C8 61°	0.4
3	C1-O2-C3-C4 76°; C5-C6-Si7-C8 -58°	0.7
4	C1-O2-C3-C4 70°; C5-C6-Si7-C8 63°	4.3

## CSC[C@H](C(C)=O)C(=O)NCN

conformer	shape	relative energy (kJ/mol)
1	C1-S2-C3-C4 176°; S2-C3-C4-C5 -66°; C3-C4-C5-C6 -32°; C3-C4-C8-O9 1°; C4-C8-N10-C11 180°; hydrogen bond N10-H···O7 2.30 Å	0.0
2	C1-S2-C3-C4 -72°; S2-C3-C4-C5 -64°; C3-C4-C5-C6 116°; C3-C4-C8-O9 -88°; C4-C8-N10-C11 -171°; hydrogen bond N10-H···O7 2.05 Å	2.0
3	C1-S2-C3-C4 73°; S2-C3-C4-C5 -157°; C3-C4-C5-C6 165°; C3-C4-C8-O9 120°; C4-C8-N10-C11 177°	3.8
4	C1-S2-C3-C4 176°; S2-C3-C4-C5 -169°; C3-C4-C5-C6 151°; C3-C4-C8-O9 175°; C4-C8-N10-C11 -177°	4.2
5	C1-S2-C3-C4 -170°; S2-C3-C4-C5 -167°; C3-C4-C5-C6 -40°; C3-C4-C8-O9 44°; C4-C8-N10-C11 -175°	4.4

## CC[C@]1(NC)OC[C@H](C(N)=O)N1C(F)F

conformer	shape	relative energy (kJ/mol)
1	C1-C2-C3-N4 -61°; C2-C3-N4-C5 -161°; C7-C8-C9-N10 -99°; C8-C9-N10-H28 -175°; C8-N12-C13-F14 38°	0.0
2	C1-C2-C3-N4 175°; C2-C3-N4-C5 -169°; C7-C8-C9-N10 -100°; C8-C9-N10-H28 -176°; C8-N12-C13-F14 -93°	0.3
3	C1-C2-C3-N4 62°; C2-C3-N4-C5 -167°; C7-C8-C9-N10 150°; C8-C9-N10-H28 168°; C8-N12-C13-F14 38°	9.0
4	C1-C2-C3-N4 -175°; C2-C3-N4-C5 -50°; C7-C8-C9-N10 -91°; C8-C9-N10-H28 -177°; C8-N12-C13-F14 -61°	9.7
5	C1-C2-C3-N4 -176°; C2-C3-N4-C5 -71°; C7-C8-C9-N10 -111°; C8-C9-N10-H28 -6°; C8-N12-C13-F14 176°	10.4